# Calculated isomers (isolated molecules, 298.15 K, ±0.3 kcal/mol)

## C8H11P

isomer: relative enthalpy (kcal/mol)
CC#CC1=C[C@@H]1P(C)C: 30.2
C#CC(=C)/C=C/P(C)C: 0.0

## C14H26ClN2O2PS

CC(=O)C[C@@H]1CCSCN[C@@H]2[C@@H](Cl)CO[C@@H](N)[C@]12P(C)C: 6.5
CC(=O)C[C@@H]1CCSCN[C@H]2[C@@H](Cl)CO[C@@H](N)[C@@]12P(C)C: 6.4
CC(=O)C[C@@H]1CCSCN[C@@H]2[C@@H](Cl)CO[C@H](N)[C@]12P(C)C: 6.2
CC(=O)C[C@@H]1CCSCN[C@H]2[C@@H](Cl)CO[C@H](N)[C@@]12P(C)C: 0.0

## C11H20O

CC(C)(C)/C=C(/O)CC1CCC1: 2.0
CC(C)(C)/C=C(\O)CC1CCC1: 0.0